# Geometry, calculated (gas phase, Å, at the energy minimum)

22
C6H10O5S
H -1.911 -0.899 -1.183
O -2.964 2.345 -0.433
H 2.289 0.176 1.642
O -0.525 3.016 -1.005
C 0.806 -0.255 0.185
H -3.603 -0.289 -1.167
C 0.658 1.121 -0.317
H -2.431 0.398 -2.327
C -0.499 1.766 -0.535
O 2.094 -2.947 0.385
H 1.564 1.688 -0.492
H 2.919 -0.413 0.115
C -2.557 -0.043 -1.342
C 2.181 -1.974 1.406
O -2.190 0.611 1.170
H 3.134 -2.133 1.907
O -0.060 -1.105 0.061
H 1.385 -2.110 2.143
H 1.201 -2.880 0.034
H -1.452 3.315 -0.963
C 2.125 -0.563 0.852
S -2.168 1.176 -0.137

Structure: CS(=O)(=O)/C(O)=C\C(=O)CCO